Enthalpies of homolysis (computed, gas phase, 298.15 K, from a machine-learned potential, ±1.8 kJ/mol)

**CSC=CC(=O)O**

| bond | radicals formed | enthalpy of homolysis (kJ/mol) |
| --- | --- | --- |
| C-S | [CH3] + O=C(O)C=C[S] | 294.6 |
| C-S | C[S] + [CH]=CC(=O)O | 368.3 |
| C-C | [CH]=CSC + O=[C]O | 446.5 |
| C-O | CSC=C[C]=O + [OH] | 453.6 |
| C-H | [CH2]SC=CC(=O)O + [H] | 395.6 |
| C-H | CS[C]=CC(=O)O + [H] | 442.5 |
| C-H | CSC=[C]C(=O)O + [H] | 473.6 |
| O-H | CSC=CC([O])=O + [H] | 458.5 |

**CC(F)S**

| bond | radicals formed | enthalpy of homolysis (kJ/mol) |
| --- | --- | --- |
| C-C | [CH3] + F[CH]S | 374.4 |
| C-F | C[CH]S + [F] | 453.2 |
| C-S | C[CH]F + [SH] | 313.5 |
| C-H | [CH2]C(F)S + [H] | 427.2 |
| C-H | C[C](F)S + [H] | 400.2 |
| S-H | CC(F)[S] + [H] | 367.3 |

**O=C(O)NC1CCC1**

| bond | radicals formed | enthalpy of homolysis (kJ/mol) |
| --- | --- | --- |
| C-O | O=[C]NC1CCC1 + [OH] | 457.0 |
| C-N | O=[C]O + [NH]C1CCC1 | 424.2 |
| C-N | [NH]C(=O)O + [CH]1CCC1 | 417.5 |
| O-H | [O]C(=O)NC1CCC1 + [H] | 459.7 |
| N-H | O=C(O)[N]C1CCC1 + [H] | 450.6 |
| C-H | O=C(O)N[C]1CCC1 + [H] | 400.0 |
| C-H | O=C(O)NC1[CH]CC1 + [H] | 422.5 |
| C-H | O=C(O)NC1C[CH]C1 + [H] | 422.2 |